## Computed reaction enthalpies from bond strengths (gas phase, 298.15 K, bond dissociation enthalpies in kJ/mol, machine-learned potential, ±3 kJ/mol)

CC(=O)Nc1c[nH]c2cc(OC(C)=O)ccc12 + CCl (chloromethane) -> CNC(C)=O (N-methylacetamide) + CC(=O)Oc1ccc2c(Cl)c[nH]c2c1
Broken: N-C in CC(=O)Nc1c[nH]c2cc(OC(C)=O)ccc12 486.3, C-Cl in CCl (chloromethane) 349.7
Formed: N-C in CNC(C)=O (N-methylacetamide) 394.4, C-Cl in CC(=O)Oc1ccc2c(Cl)c[nH]c2c1 426.9
ΔH = 836.0 - 821.3 = 14.7 kJ/mol